A distorted molecule, computed positions (Å), displacements from the relaxed shape (Å), forces (eV/Å, ±0.009) and work on the way back, half of force times distance (eV). Atoms in the order of the SMILES, hydrogens last

CO[C@@H]1CCC=C1c1cccs1

{"atoms": ["C", "O", "C", "C", "C", "C", "C", "C", "C", "C", "C", "S", "H", "H", "H", "H", "H", "H", "H", "H", "H", "H", "H", "H"],
 "positions": [[2.186, 0.842, 0.767], [1.95, -0.292, -0.193], [0.774, -0.105, -1.094], [0.945, 1.066, -2.066], [-0.086, 2.102, -1.623], [-0.952, 1.357, -0.624], [-0.537, 0.125, -0.325], [-1.044, -0.768, 0.577], [-0.547, -2.04, 1.075], [-1.37, -2.678, 1.883], [-2.617, -2.116, 2.115], [-2.706, -0.595, 1.161], [1.316, 0.823, 1.41], [2.914, 0.504, 1.286], [2.254, 1.787, 0.157], [0.804, -1.07, -1.537], [0.652, 0.601, -3.024], [1.996, 1.342, -2.084], [0.488, 2.968, -1.045], [-0.6, 2.561, -2.49], [-1.854, 1.841, -0.331], [0.525, -2.219, 0.89], [-1.024, -3.575, 2.432], [-3.423, -2.464, 2.701]],
 "displacements": [[0.082, 0.046, 0.056], [0.045, 0.005, -0.031], [-0.03, 0.043, -0.043], [0.002, 0.05, -0.016], [-0.043, -0.005, -0.025], [-0.004, -0.021, 0.023], [-0.035, -0.025, 0.019], [0.049, 0.048, 0.013], [-0.044, -0.091, 0.005], [-0.014, 0.0, -0.057], [-0.036, -0.025, 0.034], [-0.002, 0.058, 0.0], [0.053, -0.101, 0.014], [-0.086, -0.071, 0.002], [-0.005, 0.057, -0.006], [0.039, 0.04, 0.025], [-0.012, -0.058, 0.017], [0.02, -0.012, 0.021], [0.03, 0.033, 0.045], [-0.01, 0.022, -0.054], [-0.012, 0.018, -0.1], [0.01, 0.001, 0.053], [0.052, 0.018, -0.005], [-0.006, -0.035, 0.031]],
 "forces": [[-6.077, 0.444, -5.363], [-0.639, 1.433, 0.268], [1.448, -0.177, 2.272], [-0.741, -1.505, -0.156], [1.468, 1.607, 1.038], [-0.185, 1.157, -1.422], [2.595, 1.877, -2.13], [-2.295, -4.263, 2.785], [3.117, 5.08, -3.565], [-2.524, -2.975, 3.592], [1.457, 1.666, -1.971], [0.673, -1.446, 0.816], [-0.316, 0.648, 0.19], [5.454, -1.407, 3.144], [0.396, -0.823, 1.122], [-0.269, -0.703, -0.775], [0.284, 0.693, 0.049], [-0.127, 0.271, -0.169], [-1.304, -1.408, -1.163], [0.043, -0.212, 0.728], [-0.567, 0.062, 0.644], [-0.786, -0.379, 0.103], [-0.523, 0.512, -0.459], [-0.582, -0.152, 0.422]],
 "work": [[0.389], [0.015], [0.074], [0.037], [0.049], [0.028], [0.089], [0.14], [0.309], [0.085], [0.081], [0.043], [0.04], [0.181], [0.028], [0.029], [0.021], [0.005], [0.069], [0.022], [0.028], [0.001], [0.008], [-0.011]]}

Sum of the work: 1.760 eV. Energy above the relaxed shape: 1.750 eV